Calculated reaction enthalpies from bond strengths (isolated molecules, 298.15 K, bond dissociation enthalpies in kcal/mol, machine-learned potential, ±0.5 kcal/mol)

CN(C)CNCC(=O)O + [H][H] (hydrogen) → CNCC(=O)O + CNC (dimethylamine); broken C-N in CN(C)CNCC(=O)O 76.1, H-H in [H][H] (hydrogen) 104.1; formed C-H in CNCC(=O)O 92.9, N-H in CNC (dimethylamine) 93.8; ΔH 180.2 - 186.7 = -6.5 kcal/mol

CN(C)CNCC(C)(C)C + Cl (hydrogen chloride) → CC(C)(C)CCl + CN(C)CN; broken C-N in CN(C)CNCC(C)(C)C 83.8, Cl-H in Cl (hydrogen chloride) 103.0; formed C-Cl in CC(C)(C)CCl 86.1, N-H in CN(C)CN 100.5; ΔH 186.8 - 186.6 = 0.2 kcal/mol